# Reaction enthalpies from bond strengths (computed, gas phase, 298.15 K, bond dissociation enthalpies in kcal/mol, from a machine-learned potential, ±0.7 kcal/mol)

CC(=O)Oc1cc(C(C)C)cc(C=O)n1 + hydrogen fluoride, F → O=CF + CC(=O)Oc1cc(C(C)C)ccn1
Broken: C-C in CC(=O)Oc1cc(C(C)C)cc(C=O)n1 94.9, F-H in hydrogen fluoride, F 136.3
Formed: C-F in O=CF 120.5, C-H in CC(=O)Oc1cc(C(C)C)ccn1 108.2
ΔH = 231.2 - 228.7 = 2.5 kcal/mol

CC(=O)Oc1cc(C2CC2)cc(C2CC2)n1 + chlorine, ClCl → CC(=O)Oc1cc(C2CC2)c(Cl)c(C2CC2)n1 + hydrogen chloride, Cl
Broken: C-H in CC(=O)Oc1cc(C2CC2)cc(C2CC2)n1 113.6, Cl-Cl in chlorine, ClCl 57.8
Formed: C-Cl in CC(=O)Oc1cc(C2CC2)c(Cl)c(C2CC2)n1 95.5, H-Cl in hydrogen chloride, Cl 103.0
ΔH = 171.4 - 198.5 = -27.1 kcal/mol

CC(=O)Oc1cc(N(C)C)nc(C(C)(C)C)c1 + chloromethane, CCl → neopentane, CC(C)(C)C + CC(=O)Oc1cc(Cl)nc(N(C)C)c1
Broken: C-C in CC(=O)Oc1cc(N(C)C)nc(C(C)(C)C)c1 96.0, C-Cl in chloromethane, CCl 83.6
Formed: C-C in neopentane, CC(C)(C)C 87.6, C-Cl in CC(=O)Oc1cc(Cl)nc(N(C)C)c1 93.0
ΔH = 179.6 - 180.6 = -1.0 kcal/mol